Calculated positions (nm), displacements from the relaxed shape (nm), forces (kJ/mol/nm, ±9) and work on the way back, half of force times distance (kJ/mol), distorted molecules. Atoms in the order of the SMILES, hydrogens last

CO/C=C/C=C\SC:

| atom | x (nm) | y (nm) | z (nm) | dx (nm) | dy (nm) | dz (nm) | Fx (kJ/mol/nm) | Fy (kJ/mol/nm) | Fz (kJ/mol/nm) | work (kJ/mol) |
| --- | --- | --- | --- | --- | --- | --- | --- | --- | --- | --- |
| C1 | -0.3263 | 0.0142 | -0.0822 | 0.0011 | 0.0000 | 0.0010 | -397 | -160 | 93 | 0.2 |
| O2 | -0.2747 | 0.1404 | -0.1119 | 0.0007 | -0.0023 | -0.0001 | -467 | 582 | -209 | 0.8 |
| C3 | -0.1444 | 0.1572 | -0.0945 | -0.0015 | -0.0009 | -0.0024 | 869 | 776 | 259 | 1.3 |
| C4 | -0.0556 | 0.0686 | -0.0494 | -0.0001 | 0.0021 | -0.0022 | -263 | -1707 | 706 | 2.6 |
| C5 | 0.0826 | 0.0990 | -0.0271 | -0.0018 | -0.0004 | 0.0035 | -265 | 1293 | -823 | 1.5 |
| C6 | 0.1793 | 0.0163 | 0.0083 | -0.0011 | 0.0023 | -0.0007 | 1385 | -983 | 578 | 2.1 |
| S7 | 0.1551 | -0.1553 | 0.0389 | 0.0013 | 0.0010 | -0.0004 | -369 | 63 | -274 | 0.2 |
| C8 | 0.2820 | -0.1842 | 0.1609 | -0.0011 | -0.0003 | -0.0008 | 659 | 647 | 528 | 0.7 |
| H9 | -0.4318 | 0.0213 | -0.1017 | 0.0019 | 0.0024 | 0.0025 | -313 | -110 | -128 | 0.6 |
| H10 | -0.2809 | -0.0605 | -0.1445 | -0.0004 | 0.0008 | 0.0021 | 172 | -444 | -358 | 0.6 |
| H11 | -0.3123 | -0.0140 | 0.0213 | -0.0010 | -0.0021 | -0.0002 | 184 | 74 | 355 | 0.2 |
| H12 | -0.1113 | 0.2588 | -0.1146 | 0.0003 | 0.0004 | 0.0033 | -252 | -105 | -168 | 0.3 |
| H13 | -0.0856 | -0.0337 | -0.0215 | 0.0018 | -0.0001 | 0.0002 | 10 | 553 | -255 | 0.0 |
| H14 | 0.1124 | 0.2000 | -0.0518 | -0.0021 | -0.0012 | 0.0009 | 85 | 172 | 57 | 0.2 |
| H15 | 0.2845 | 0.0487 | 0.0152 | 0.0017 | 0.0011 | -0.0034 | -686 | -49 | -5 | 0.6 |
| H16 | 0.2621 | -0.1288 | 0.2550 | -0.0004 | -0.0002 | 0.0021 | 124 | -248 | -614 | 0.6 |
| H17 | 0.2811 | -0.2902 | 0.1844 | -0.0030 | 0.0002 | 0.0009 | 102 | -42 | -129 | 0.2 |
| H18 | 0.3806 | -0.1539 | 0.1194 | 0.0006 | 0.0013 | -0.0020 | -577 | -314 | 387 | 0.8 |

Sum of the work: 13.4 kJ/mol. Energy above the relaxed shape: 13.4 kJ/mol

CN(C)[C@H]1C=CCC[C@H]1[S@](C)=O:

| atom | x (nm) | y (nm) | z (nm) | dx (nm) | dy (nm) | dz (nm) | Fx (kJ/mol/nm) | Fy (kJ/mol/nm) | Fz (kJ/mol/nm) | work (kJ/mol) |
| --- | --- | --- | --- | --- | --- | --- | --- | --- | --- | --- |
| C1 | -0.1947 | 0.0341 | 0.2102 | 0.0057 | 0.0031 | 0.0035 | -3240 | -1487 | -1825 | 14.7 |
| N2 | -0.1422 | 0.0311 | 0.0725 | -0.0004 | -0.0002 | -0.0011 | 692 | 264 | 2092 | 1.3 |
| C3 | -0.2426 | 0.0104 | -0.0251 | 0.0026 | -0.0025 | 0.0018 | -1186 | 1276 | -1741 | 4.7 |
| C4 | -0.0288 | -0.0565 | 0.0716 | -0.0037 | 0.0021 | 0.0070 | 1237 | 408 | -6101 | 23.2 |
| C5 | -0.0487 | -0.1844 | -0.0105 | 0.0025 | 0.0035 | -0.0030 | -1255 | -1095 | 2122 | 6.7 |
| C6 | 0.0023 | -0.2181 | -0.1287 | 0.0045 | -0.0023 | -0.0001 | 689 | 2199 | 497 | 1.0 |
| C7 | 0.0918 | -0.1229 | -0.2085 | 0.0081 | -0.0015 | -0.0008 | -3656 | 1596 | 1102 | 16.4 |
| C8 | 0.0833 | 0.0226 | -0.1502 | -0.0002 | 0.0025 | -0.0001 | -680 | 29 | 237 | -0.1 |
| C9 | 0.0973 | 0.0155 | 0.0029 | 0.0021 | 0.0028 | 0.0016 | -3846 | 1404 | -580 | 2.5 |
| S10 | 0.1056 | 0.1764 | 0.0826 | -0.0006 | -0.0003 | 0.0039 | -1432 | 1946 | -9594 | 18.6 |
| C11 | 0.2688 | 0.2131 | 0.0396 | -0.0103 | 0.0068 | 0.0015 | 3028 | -3501 | -1703 | 28.8 |
| O12 | 0.0986 | 0.1583 | 0.2164 | -0.0058 | 0.0055 | -0.0091 | -178 | -1440 | 9571 | 47.0 |
| H13 | -0.2813 | 0.1017 | 0.2102 | -0.0016 | -0.0039 | -0.0005 | 275 | -10 | 141 | 0.2 |
| H14 | -0.1281 | 0.0633 | 0.2840 | -0.0039 | 0.0054 | 0.0045 | 1530 | 503 | 914 | -0.4 |
| H15 | -0.2399 | -0.0685 | 0.2353 | 0.0042 | -0.0021 | 0.0020 | 610 | 1027 | -35 | -0.2 |
| H16 | -0.2991 | -0.0829 | -0.0185 | 0.0046 | -0.0039 | -0.0061 | -152 | -149 | 346 | 1.1 |
| H17 | -0.3146 | 0.0988 | -0.0154 | -0.0011 | 0.0012 | 0.0061 | 760 | -1241 | -325 | 2.2 |
| H18 | -0.2015 | 0.0097 | -0.1312 | 0.0013 | -0.0001 | -0.0043 | -384 | 228 | 1383 | 3.2 |
| H19 | 0.0007 | -0.0879 | 0.1616 | -0.0027 | -0.0064 | -0.0056 | 811 | -707 | 3603 | 8.9 |
| H20 | -0.1115 | -0.2610 | 0.0486 | 0.0028 | -0.0006 | 0.0061 | 798 | 1009 | -1239 | 3.0 |
| H21 | -0.0264 | -0.3101 | -0.1669 | -0.0025 | 0.0019 | 0.0066 | -140 | -1553 | -850 | 4.1 |
| H22 | 0.1879 | -0.1571 | -0.2118 | 0.0018 | 0.0029 | -0.0020 | 2486 | -800 | -192 | -1.3 |
| H23 | 0.0500 | -0.1106 | -0.3064 | -0.0001 | 0.0092 | 0.0051 | 87 | -445 | -831 | 4.2 |
| H24 | 0.1687 | 0.0791 | -0.1910 | 0.0033 | 0.0017 | 0.0027 | -526 | 15 | -22 | 0.9 |
| H25 | -0.0170 | 0.0750 | -0.1776 | -0.0081 | 0.0031 | -0.0014 | 1824 | -874 | 317 | 9.0 |
| H26 | 0.1787 | -0.0382 | 0.0250 | -0.0075 | 0.0029 | -0.0048 | 3223 | -1943 | 1009 | 17.3 |
| H27 | 0.3342 | 0.1270 | 0.0823 | -0.0055 | -0.0009 | -0.0010 | -792 | 1415 | -217 | -1.6 |
| H28 | 0.2948 | 0.2040 | -0.0711 | 0.0020 | -0.0057 | -0.0013 | -862 | 380 | 1191 | 2.7 |
| H29 | 0.3044 | 0.3043 | 0.0746 | -0.0005 | 0.0016 | -0.0067 | 275 | 1546 | 732 | 1.3 |

Sum of the work: 219.4 kJ/mol. Energy above the relaxed shape: 210.5 kJ/mol

Fc1ccc([C@@H]2CC[C@H](F)CC2)cc1:

| atom | x (nm) | y (nm) | z (nm) | dx (nm) | dy (nm) | dz (nm) | Fx (kJ/mol/nm) | Fy (kJ/mol/nm) | Fz (kJ/mol/nm) | work (kJ/mol) |
| --- | --- | --- | --- | --- | --- | --- | --- | --- | --- | --- |
| F1 | 0.0552 | -0.1033 | -0.5056 | 0.0000 | 0.0000 | 0.0000 | 16 | -1 | 30 | 0.0 |
| C2 | 0.0233 | -0.0757 | -0.3779 | 0.0000 | 0.0000 | 0.0000 | -98 | 13 | -4 | 0.0 |
| C3 | -0.1074 | -0.0439 | -0.3469 | 0.0000 | 0.0000 | 0.0000 | 9 | 2 | -5 | 0.0 |
| C4 | -0.1386 | -0.0152 | -0.2143 | 0.0000 | 0.0000 | 0.0000 | 34 | -20 | -73 | 0.0 |
| C5 | -0.0417 | -0.0180 | -0.1142 | 0.0000 | 0.0000 | 0.0000 | 247 | 20 | 333 | 0.0 |
| C6 | -0.0779 | 0.0149 | 0.0286 | 0.0000 | 0.0000 | 0.0000 | 7 | -1 | 29 | 0.0 |
| C7 | -0.0089 | 0.1439 | 0.0757 | 0.0000 | 0.0000 | 0.0000 | 19 | 23 | -34 | 0.0 |
| C8 | -0.0194 | 0.1563 | 0.2269 | 0.0000 | 0.0000 | 0.0000 | 3 | -7 | 20 | 0.0 |
| C9 | 0.0617 | 0.0477 | 0.2964 | 0.0000 | 0.0000 | 0.0000 | -19 | -5 | 10 | 0.0 |
| F10 | 0.1899 | 0.0972 | 0.3227 | 0.0000 | 0.0000 | 0.0000 | 0 | 0 | 4 | 0.0 |
| C11 | 0.0766 | -0.0771 | 0.2107 | 0.0000 | 0.0000 | 0.0000 | 7 | 15 | 32 | 0.0 |
| C12 | -0.0488 | -0.1014 | 0.1272 | 0.0000 | 0.0000 | 0.0000 | 23 | -2 | -21 | 0.0 |
| C13 | 0.0893 | -0.0508 | -0.1503 | 0.0000 | 0.0000 | 0.0000 | 2791 | -108 | 2664 | 0.0 |
| C14 | 0.1228 | -0.0801 | -0.2819 | 0.0000 | 0.0000 | 0.0000 | 317 | -30 | 229 | 0.0 |
| H15 | -0.1821 | -0.0416 | -0.4247 | 0.0000 | 0.0000 | 0.0000 | -11 | 0 | -5 | 0.0 |
| H16 | -0.2407 | 0.0098 | -0.1884 | 0.0000 | 0.0000 | 0.0000 | 32 | -3 | 15 | 0.0 |
| H17 | -0.1856 | 0.0332 | 0.0305 | 0.0000 | 0.0000 | 0.0000 | -8 | 0 | -5 | 0.0 |
| H18 | 0.0963 | 0.1428 | 0.0464 | 0.0000 | 0.0000 | 0.0000 | -24 | -10 | 6 | 0.0 |
| H19 | -0.0540 | 0.2297 | 0.0257 | 0.0000 | 0.0000 | 0.0000 | -9 | 0 | 5 | 0.0 |
| H20 | 0.0160 | 0.2529 | 0.2625 | 0.0000 | 0.0000 | 0.0000 | -1 | -2 | -1 | 0.0 |
| H21 | -0.1241 | 0.1473 | 0.2570 | 0.0000 | 0.0000 | 0.0000 | -3 | -2 | 1 | 0.0 |
| H22 | 0.0184 | 0.0240 | 0.3937 | 0.0000 | 0.0000 | 0.0000 | 2 | 4 | -13 | 0.0 |
| H23 | 0.0993 | -0.1633 | 0.2732 | 0.0000 | 0.0000 | 0.0000 | -5 | -8 | 5 | 0.0 |
| H24 | 0.1629 | -0.0615 | 0.1459 | 0.0000 | 0.0000 | 0.0000 | -34 | -6 | 40 | 0.0 |
| H25 | -0.1340 | -0.1136 | 0.1945 | 0.0000 | 0.0000 | 0.0000 | 2 | 5 | 1 | 0.0 |
| H26 | -0.0394 | -0.1950 | 0.0723 | 0.0000 | 0.0000 | 0.0000 | 0 | 1 | -1 | 0.0 |
| H27 | 0.1904 | -0.0546 | -0.0527 | 0.0234 | -0.0009 | 0.0225 | -3289 | 121 | -3243 | 75.0 |
| H28 | 0.2237 | -0.1055 | -0.3104 | 0.0000 | 0.0000 | 0.0000 | -9 | -1 | -20 | 0.0 |

Sum of the work: 75.0 kJ/mol. Energy above the relaxed shape: 100.8 kJ/mol